Geometry, computed (isolated molecules, Å, at the energy minimum)

36
C14H14N2O4S2
H -6.09 0.21 2.55
C 1.02 0.18 -0.96
H 3.06 -0.60 -4.23
H 4.76 3.45 -2.00
C -3.32 -1.25 3.25
N 0.13 -2.05 -1.30
C 3.32 1.88 -1.93
O -3.37 -2.26 2.60
C 3.44 0.29 -3.74
N 1.76 -0.02 -2.08
S -0.57 -0.83 3.38
C 2.84 0.74 -2.56
C -1.69 -2.07 -0.04
S -1.90 0.50 0.96
C -0.01 -0.88 -0.74
O -4.30 -0.33 3.28
H -5.85 -1.56 2.64
H -2.55 -2.55 0.41
O -0.94 -2.82 -0.86
C -0.74 0.63 2.36
H -2.40 0.10 4.64
H 1.53 -0.86 -2.59
C -1.18 -0.82 0.09
O 1.14 1.10 -0.17
C 4.39 2.56 -2.49
H 5.83 2.66 -4.09
H -5.03 -0.62 1.37
H 0.24 0.86 1.96
C -5.39 -0.60 2.40
C 4.51 0.98 -4.29
H 2.86 2.22 -1.02
H -1.10 1.48 2.95
C -2.19 -0.86 4.17
C 4.99 2.12 -3.66
H -2.12 -1.62 4.95
H 4.96 0.62 -5.20

Structure: COC(=O)CSCSc1conc1C(=O)Nc1ccccc1

38
C13H20N2O2S
H 2.39 3.36 4.32
C -3.30 -2.16 -1.66
C 1.64 1.39 1.66
C -4.48 -1.47 -2.29
C 1.09 -0.20 -0.48
H -1.47 -3.97 -1.90
C -0.34 -2.32 -1.08
H -0.51 -3.07 -3.09
H -4.21 -0.45 -2.58
H 0.14 3.08 4.97
N 2.85 0.98 1.35
H -5.31 -1.42 -1.58
C -1.14 -2.97 -2.20
O 0.11 2.62 2.95
O -2.25 -2.20 -2.62
H 0.53 -2.96 -0.88
C 1.20 -0.74 -2.54
H -2.98 -1.63 -0.76
H 1.73 -0.90 0.05
H 1.38 1.37 -1.96
C 2.47 2.69 3.48
H 0.85 -0.50 -3.54
C 1.81 0.40 -1.70
H -0.73 -0.29 -1.66
H -3.55 -3.19 -1.37
H -0.92 -2.29 -0.16
H 2.89 0.49 -1.63
N 3.92 1.38 2.07
H 4.62 2.49 3.62
H 0.38 4.46 3.86
C 0.13 -0.93 -1.44
H -1.22 3.70 4.00
S 0.27 0.85 0.72
C 1.39 2.28 2.75
H 1.87 -1.60 -2.59
C -0.15 3.52 4.01
C 3.72 2.20 3.08
H -4.81 -2.01 -3.18

Structure: CCOCC[C@@H]1CC[C@H]1Sc1nnccc1OC

19
C5H11NOS
C -1.13 1.08 -0.17
H 2.37 0.61 -1.86
H 1.20 -1.52 1.65
H -3.24 -0.72 0.74
H 1.70 0.02 2.36
O 2.16 -0.22 0.35
H 0.64 0.52 -2.26
C -2.63 -1.21 -0.02
C 1.37 0.90 -1.56
H 2.94 -1.19 1.93
H -1.81 1.44 0.60
C 1.08 0.38 -0.18
H 1.31 1.99 -1.56
H -3.23 -1.96 -0.53
H -1.78 -1.69 0.46
C 1.98 -0.76 1.66
H -0.86 1.92 -0.81
N -0.01 0.43 0.47
S -2.08 -0.03 -1.25

Structure: CO/C(C)=N/CSC